Proton affinities (computed, gas phase, 298.15 K, from a machine-learned potential, ±0.02 eV)

COC1C=C(c2ccc([N+](=O)[O-])cc2)C1

ion formed: atom | proton affinity (eV)
C[OH+]C1C=C(c2ccc([N+](=O)[O-])cc2)C1: O | 8.428

CS(=O)(=O)c1cccc(OCCN)c1

CS(=O)(=O)c1cccc(OCC[NH3+])c1: N | 9.418
CS(=O)(=[OH+])c1cccc(OCCN)c1: O | 8.691

O=S(=O)(CS)NCF

O=S(=[OH+])(CS)NCF: O | 8.097
O=S(=O)(C[SH2+])NCF: S | 7.863

COP(=O)(O)OCc1cccs1

COP(O)(=[OH+])OCc1cccs1: O | 9.262
C[OH+]P(=O)(O)OCc1cccs1: O | 8.157
COP(=O)(O)[OH+]Cc1cccs1: O | 8.102
COP(=O)([OH2+])OCc1cccs1: O | 7.988

O=S(=O)(NC=Cc1[nH]cnc1OC(F)(F)F)c1cccnn1

O=S(=O)(NC=Cc1[nH]c[nH+]c1OC(F)(F)F)c1cccnn1: N | 9.820
O=S(=O)(NC=Cc1[nH]cnc1OC(F)(F)F)c1ccc[nH+]n1: N | 9.203
O=S(=O)(NC=Cc1[nH]cnc1OC(F)(F)F)c1cccn[nH+]1: N | 9.131
O=S(=[OH+])(NC=Cc1[nH]cnc1OC(F)(F)F)c1cccnn1: O | 8.268

O=C(O)CCC(=O)CC1CO1

O=C(O)CCC(=[OH+])CC1CO1: O | 9.246

C#CCC(O)C=Cc1ccco1

C#CCC([OH2+])C=Cc1ccco1: O | 8.609

Cc1nncc(OC(C)CP(C)C)c1SC(F)F

Cc1[nH+]ncc(OC(C)CP(C)C)c1SC(F)F: N | 10.102
Cc1nncc(OC(C)C[PH+](C)C)c1SC(F)F: P | 9.935
Cc1n[nH+]cc(OC(C)CP(C)C)c1SC(F)F: N | 9.907
Cc1nncc([OH+]C(C)CP(C)C)c1SC(F)F: O | 8.466
Cc1nncc(OC(C)CP(C)C)c1[SH+]C(F)F: S | 8.170

OB(O)c1cccc2c1CCCC2

OB([OH2+])c1cccc2c1CCCC2: O | 8.224

OCC1C=CCCC1

[OH2+]CC1C=CCCC1: O | 8.441

CN(C)C=CB(O)O

C[NH+](C)C=CB(O)O: N | 9.470
CN(C)C=CB(O)[OH2+]: O | 8.550